## Reaction enthalpies from bond strengths (calculated, gas phase, 298.15 K, bond dissociation enthalpies in kcal/mol, ±0.5 kcal/mol)

CC(=O)OCCCC=O + OO → CC(=O)OO + O=CCCCO
Broken: O-C in CC(=O)OCCCC=O 89.7, O-O in OO 50.1
Formed: O-O in CC(=O)OO 45.8, C-O in O=CCCCO 94.9
ΔH = 139.8 - 140.7 = -0.9 kcal/mol

CC(=O)OCCCCC(=O)O + F → CC(=O)F + O=C(O)CCCCO
Broken: C-O in CC(=O)OCCCCC(=O)O 99.7, F-H in F 136.3
Formed: C-F in CC(=O)F 121.7, O-H in O=C(O)CCCCO 106.3
ΔH = 236.0 - 228.0 = 8.0 kcal/mol

CC(=O)OCCCCF + O → OOCCCCF + CC=O
Broken: O-C in CC(=O)OCCCCF 99.8, O-H in O 118.6
Formed: O-O in OOCCCCF 44.9, C-H in CC=O 89.1
ΔH = 218.4 - 134.0 = 84.4 kcal/mol

CC(=O)OCCCN=[N+]=[N-] + O → CC(=O)OCCO + CN=[N+]=[N-]
Broken: C-C in CC(=O)OCCCN=[N+]=[N-] 82.7, O-H in O 118.6
Formed: C-O in CC(=O)OCCO 95.8, C-H in CN=[N+]=[N-] 91.9
ΔH = 201.3 - 187.7 = 13.6 kcal/mol